Imine formation with methylamine with CN by substituent (calculated, gas phase, 298.15 K, machine-learned potential, ±2 kJ/mol):

| substituent | molecule | product | reaction enthalpy (kJ/mol) |
| --- | --- | --- | --- |
| nitrooxy | CC(=O)CO[N+](=O)[O-] | CN=C(C)CO[N+](=O)[O-] + O | -5 |
| phenyl | CC(=O)Cc1ccccc1 | CN=C(C)Cc1ccccc1 + O | -3 |
| methylperoxy | COOCC(C)=O | CN=C(C)COOC + O | -3 |
| 2-furyl | CC(=O)Cc1ccco1 | CN=C(C)Cc1ccco1 + O | -2 |
| acetoxy | CC(=O)COC(C)=O | CN=C(C)COC(C)=O + O | 0 |